Bond dissociation enthalpy by substituent (calculated, gas phase, 298.15 K, ±2 kJ/mol):

{"substituent": "amino", "molecule": "CN(Cc1ccc(N)cc1)C(=O)CN", "product": "C[N]Cc1ccc(N)cc1 + NC[C]=O", "bond_dissociation_enthalpy_kj_per_mol": 385.6}
{"substituent": "ethyl", "molecule": "CCCC(=O)N(C)Cc1ccc(N)cc1", "product": "CCC[C]=O + C[N]Cc1ccc(N)cc1", "bond_dissociation_enthalpy_kj_per_mol": 385.7}
{"substituent": "H", "molecule": "CC(=O)N(C)Cc1ccc(N)cc1", "product": "C[C]=O + C[N]Cc1ccc(N)cc1", "bond_dissociation_enthalpy_kj_per_mol": 385.9}
{"substituent": "chloro", "molecule": "CN(Cc1ccc(N)cc1)C(=O)CCl", "product": "C[N]Cc1ccc(N)cc1 + O=[C]CCl", "bond_dissociation_enthalpy_kj_per_mol": 387.8}
{"substituent": "mercapto", "molecule": "CN(Cc1ccc(N)cc1)C(=O)CS", "product": "C[N]Cc1ccc(N)cc1 + O=[C]CS", "bond_dissociation_enthalpy_kj_per_mol": 388.4}
{"substituent": "vinyl", "molecule": "C=CCC(=O)N(C)Cc1ccc(N)cc1", "product": "C=CC[C]=O + C[N]Cc1ccc(N)cc1", "bond_dissociation_enthalpy_kj_per_mol": 388.5}
{"substituent": "nitro", "molecule": "CN(Cc1ccc(N)cc1)C(=O)C[N+](=O)[O-]", "product": "C[N]Cc1ccc(N)cc1 + O=[C]C[N+](=O)[O-]", "bond_dissociation_enthalpy_kj_per_mol": 398.4}

{"substituent": "H", "molecule": "CC(=O)Nc1cccc(C(F)(F)F)c1", "product": "C[C]=O + [NH]c1cccc(C(F)(F)F)c1", "bond_dissociation_enthalpy_kj_per_mol": 351.1}
{"substituent": "tert-butyl", "molecule": "CC(C)(C)CC(=O)Nc1cccc(C(F)(F)F)c1", "product": "CC(C)(C)C[C]=O + [NH]c1cccc(C(F)(F)F)c1", "bond_dissociation_enthalpy_kj_per_mol": 351.1}
{"substituent": "methyl", "molecule": "CCC(=O)Nc1cccc(C(F)(F)F)c1", "product": "CC[C]=O + [NH]c1cccc(C(F)(F)F)c1", "bond_dissociation_enthalpy_kj_per_mol": 351.8}
{"substituent": "ethyl", "molecule": "CCCC(=O)Nc1cccc(C(F)(F)F)c1", "product": "CCC[C]=O + [NH]c1cccc(C(F)(F)F)c1", "bond_dissociation_enthalpy_kj_per_mol": 353.2}
{"substituent": "isopropyl", "molecule": "CC(C)CC(=O)Nc1cccc(C(F)(F)F)c1", "product": "CC(C)C[C]=O + [NH]c1cccc(C(F)(F)F)c1", "bond_dissociation_enthalpy_kj_per_mol": 353.9}
{"substituent": "bromo", "molecule": "O=C(CBr)Nc1cccc(C(F)(F)F)c1", "product": "O=[C]CBr + [NH]c1cccc(C(F)(F)F)c1", "bond_dissociation_enthalpy_kj_per_mol": 355.9}
{"substituent": "trifluoromethyl", "molecule": "O=C(CC(F)(F)F)Nc1cccc(C(F)(F)F)c1", "product": "O=[C]CC(F)(F)F + [NH]c1cccc(C(F)(F)F)c1", "bond_dissociation_enthalpy_kj_per_mol": 356.7}
{"substituent": "vinyl", "molecule": "C=CCC(=O)Nc1cccc(C(F)(F)F)c1", "product": "C=CC[C]=O + [NH]c1cccc(C(F)(F)F)c1", "bond_dissociation_enthalpy_kj_per_mol": 357.5}
{"substituent": "cyclopropyl", "molecule": "O=C(CC1CC1)Nc1cccc(C(F)(F)F)c1", "product": "O=[C]CC1CC1 + [NH]c1cccc(C(F)(F)F)c1", "bond_dissociation_enthalpy_kj_per_mol": 357.5}
{"substituent": "hydroxymethyl", "molecule": "O=C(CCO)Nc1cccc(C(F)(F)F)c1", "product": "O=[C]CCO + [NH]c1cccc(C(F)(F)F)c1", "bond_dissociation_enthalpy_kj_per_mol": 358.3}
{"substituent": "mercapto", "molecule": "O=C(CS)Nc1cccc(C(F)(F)F)c1", "product": "O=[C]CS + [NH]c1cccc(C(F)(F)F)c1", "bond_dissociation_enthalpy_kj_per_mol": 359.6}
{"substituent": "acetoxy", "molecule": "CC(=O)OCC(=O)Nc1cccc(C(F)(F)F)c1", "product": "CC(=O)OC[C]=O + [NH]c1cccc(C(F)(F)F)c1", "bond_dissociation_enthalpy_kj_per_mol": 359.8}
{"substituent": "chloro", "molecule": "O=C(CCl)Nc1cccc(C(F)(F)F)c1", "product": "O=[C]CCl + [NH]c1cccc(C(F)(F)F)c1", "bond_dissociation_enthalpy_kj_per_mol": 360.7}
{"substituent": "amino", "molecule": "NCC(=O)Nc1cccc(C(F)(F)F)c1", "product": "NC[C]=O + [NH]c1cccc(C(F)(F)F)c1", "bond_dissociation_enthalpy_kj_per_mol": 361.8}
{"substituent": "hydroxy", "molecule": "O=C(CO)Nc1cccc(C(F)(F)F)c1", "product": "O=[C]CO + [NH]c1cccc(C(F)(F)F)c1", "bond_dissociation_enthalpy_kj_per_mol": 362.5}
{"substituent": "methylthio", "molecule": "CSCC(=O)Nc1cccc(C(F)(F)F)c1", "product": "CSC[C]=O + [NH]c1cccc(C(F)(F)F)c1", "bond_dissociation_enthalpy_kj_per_mol": 362.7}
{"substituent": "dimethylamino", "molecule": "CN(C)CC(=O)Nc1cccc(C(F)(F)F)c1", "product": "CN(C)C[C]=O + [NH]c1cccc(C(F)(F)F)c1", "bond_dissociation_enthalpy_kj_per_mol": 363.8}
{"substituent": "nitro", "molecule": "O=C(C[N+](=O)[O-])Nc1cccc(C(F)(F)F)c1", "product": "O=[C]C[N+](=O)[O-] + [NH]c1cccc(C(F)(F)F)c1", "bond_dissociation_enthalpy_kj_per_mol": 364.4}
{"substituent": "formyl", "molecule": "O=CCC(=O)Nc1cccc(C(F)(F)F)c1", "product": "O=[C]CC=O + [NH]c1cccc(C(F)(F)F)c1", "bond_dissociation_enthalpy_kj_per_mol": 365.2}
{"substituent": "aminomethyl", "molecule": "NCCC(=O)Nc1cccc(C(F)(F)F)c1", "product": "NCC[C]=O + [NH]c1cccc(C(F)(F)F)c1", "bond_dissociation_enthalpy_kj_per_mol": 365.4}
{"substituent": "methoxy", "molecule": "COCC(=O)Nc1cccc(C(F)(F)F)c1", "product": "COC[C]=O + [NH]c1cccc(C(F)(F)F)c1", "bond_dissociation_enthalpy_kj_per_mol": 366.1}
{"substituent": "acetyl", "molecule": "CC(=O)CC(=O)Nc1cccc(C(F)(F)F)c1", "product": "CC(=O)C[C]=O + [NH]c1cccc(C(F)(F)F)c1", "bond_dissociation_enthalpy_kj_per_mol": 366.2}
{"substituent": "ethynyl", "molecule": "C#CCC(=O)Nc1cccc(C(F)(F)F)c1", "product": "C#CC[C]=O + [NH]c1cccc(C(F)(F)F)c1", "bond_dissociation_enthalpy_kj_per_mol": 366.6}
{"substituent": "cyano", "molecule": "N#CCC(=O)Nc1cccc(C(F)(F)F)c1", "product": "N#CC[C]=O + [NH]c1cccc(C(F)(F)F)c1", "bond_dissociation_enthalpy_kj_per_mol": 367.0}
{"substituent": "fluoro", "molecule": "O=C(CF)Nc1cccc(C(F)(F)F)c1", "product": "O=[C]CF + [NH]c1cccc(C(F)(F)F)c1", "bond_dissociation_enthalpy_kj_per_mol": 367.3}
{"substituent": "carbamoyl", "molecule": "NC(=O)CC(=O)Nc1cccc(C(F)(F)F)c1", "product": "NC(=O)C[C]=O + [NH]c1cccc(C(F)(F)F)c1", "bond_dissociation_enthalpy_kj_per_mol": 367.7}
{"substituent": "carboxy", "molecule": "O=C(O)CC(=O)Nc1cccc(C(F)(F)F)c1", "product": "O=[C]CC(=O)O + [NH]c1cccc(C(F)(F)F)c1", "bond_dissociation_enthalpy_kj_per_mol": 368.9}
{"substituent": "methoxycarbonyl", "molecule": "COC(=O)CC(=O)Nc1cccc(C(F)(F)F)c1", "product": "COC(=O)C[C]=O + [NH]c1cccc(C(F)(F)F)c1", "bond_dissociation_enthalpy_kj_per_mol": 368.9}
{"substituent": "acetamido", "molecule": "CC(=O)NCC(=O)Nc1cccc(C(F)(F)F)c1", "product": "CC(=O)NC[C]=O + [NH]c1cccc(C(F)(F)F)c1", "bond_dissociation_enthalpy_kj_per_mol": 371.4}
{"substituent": "methylsulfonyl", "molecule": "CS(=O)(=O)CC(=O)Nc1cccc(C(F)(F)F)c1", "product": "CS(=O)(=O)C[C]=O + [NH]c1cccc(C(F)(F)F)c1", "bond_dissociation_enthalpy_kj_per_mol": 373.6}

{"substituent": "tert-butyl", "molecule": "CC(C)(C)C(C=O)Cc1ccccc1", "product": "CC(C)(C)C([C]=O)Cc1ccccc1 + [H]", "bond_dissociation_enthalpy_kj_per_mol": 371.3}
{"substituent": "H", "molecule": "O=CCCc1ccccc1", "product": "O=[C]CCc1ccccc1 + [H]", "bond_dissociation_enthalpy_kj_per_mol": 372.7}
{"substituent": "methoxymethyl", "molecule": "COCC(C=O)Cc1ccccc1", "product": "COCC([C]=O)Cc1ccccc1 + [H]", "bond_dissociation_enthalpy_kj_per_mol": 372.9}
{"substituent": "vinyl", "molecule": "C=CC(C=O)Cc1ccccc1", "product": "C=CC([C]=O)Cc1ccccc1 + [H]", "bond_dissociation_enthalpy_kj_per_mol": 374.0}
{"substituent": "4-fluorophenyl", "molecule": "O=CC(Cc1ccccc1)c1ccc(F)cc1", "product": "O=[C]C(Cc1ccccc1)c1ccc(F)cc1 + [H]", "bond_dissociation_enthalpy_kj_per_mol": 375.6}
{"substituent": "cyanomethyl", "molecule": "N#CCC(C=O)Cc1ccccc1", "product": "N#CCC([C]=O)Cc1ccccc1 + [H]", "bond_dissociation_enthalpy_kj_per_mol": 375.8}
{"substituent": "2-thienyl", "molecule": "O=CC(Cc1ccccc1)c1cccs1", "product": "O=[C]C(Cc1ccccc1)c1cccs1 + [H]", "bond_dissociation_enthalpy_kj_per_mol": 376.8}